Bond dissociation enthalpies (calculated, isolated molecules, 298.15 K, ±0.5 kcal/mol):

**CC(=O)NCC#CCC(C)(C)C**

bond: radicals formed, bond dissociation enthalpy (kcal/mol)
C-C: methyl radical ([CH3]) + CC(C)(C)CC#CCN[C]=O, 88.4
C-N: acetyl radical (C[C]=O) + CC(C)(C)CC#CC[NH], 96.4
C-N: CC([NH])=O + [CH2]C#CCC(C)(C)C, 82.3
C-C: [CH2]NC(C)=O + [C]#CCC(C)(C)C, 116.2
C-C: [C]#CCNC(C)=O + [CH2]C(C)(C)C, 127.0
C-C: [CH2]C#CCNC(C)=O + tert-butyl radical (C[C](C)C), 77.1
C-C: C[C](C)CC#CCNC(C)=O + methyl radical ([CH3]), 88.9
C-H: [CH2]C(=O)NCC#CCC(C)(C)C + hydrogen atom ([H]), 98.5
N-H: CC(=O)[N]CC#CCC(C)(C)C + hydrogen atom ([H]), 108.2
C-H: CC(=O)N[CH]C#CCC(C)(C)C + hydrogen atom ([H]), 82.0
C-H: CC(=O)NCC#C[CH]C(C)(C)C + hydrogen atom ([H]), 90.1
C-H: [CH2]C(C)(C)CC#CCNC(C)=O + hydrogen atom ([H]), 102.6

**CC(=O)NCC#CCC(C)C**

C-C: methyl radical ([CH3]) + CC(C)CC#CCN[C]=O, 88.3
C-N: acetyl radical (C[C]=O) + CC(C)CC#CC[NH], 96.4
C-N: CC([NH])=O + [CH2]C#CCC(C)C, 82.3
C-C: [CH2]NC(C)=O + [C]#CCC(C)C, 116.1
C-C: [C]#CCNC(C)=O + [CH2]C(C)C, 126.1
C-C: [CH2]C#CCNC(C)=O + isopropyl radical (C[CH]C), 77.6
C-C: C[CH]CC#CCNC(C)=O + methyl radical ([CH3]), 90.0
C-H: [CH2]C(=O)NCC#CCC(C)C + hydrogen atom ([H]), 98.4
N-H: CC(=O)[N]CC#CCC(C)C + hydrogen atom ([H]), 108.1
C-H: CC(=O)N[CH]C#CCC(C)C + hydrogen atom ([H]), 82.1
C-H: CC(=O)NCC#C[CH]C(C)C + hydrogen atom ([H]), 89.7
C-H: C[C](C)CC#CCNC(C)=O + hydrogen atom ([H]), 97.9
C-H: [CH2]C(C)CC#CCNC(C)=O + hydrogen atom ([H]), 101.9

**CC(=O)NCC#CCC(N)=O**

C-C: methyl radical ([CH3]) + NC(=O)CC#CCN[C]=O, 90.0
C-N: acetyl radical (C[C]=O) + [NH]CC#CCC(N)=O, 98.7
C-N: CC([NH])=O + [CH2]C#CCC(N)=O, 85.1
C-C: [CH2]NC(C)=O + [C]#CCC(N)=O, 119.3
C-C: [C]#CCNC(C)=O + [CH2]C(N)=O, 125.2
C-C: [CH2]C#CCNC(C)=O + N[C]=O, 79.4
C-N: CC(=O)NCC#CC[C]=O + amino radical ([NH2]), 103.6
C-H: [CH2]C(=O)NCC#CCC(N)=O + hydrogen atom ([H]), 98.6
N-H: CC(=O)[N]CC#CCC(N)=O + hydrogen atom ([H]), 108.7
C-H: CC(=O)N[CH]C#CCC(N)=O + hydrogen atom ([H]), 84.0
C-H: CC(=O)NCC#C[CH]C(N)=O + hydrogen atom ([H]), 86.7
N-H: CC(=O)NCC#CCC([NH])=O + hydrogen atom ([H]), 116.8

**CC(=O)NCC#CCC=O**

C-C: methyl radical ([CH3]) + O=[C]NCC#CCC=O, 88.7
C-N: acetyl radical (C[C]=O) + [NH]CC#CCC=O, 96.6
C-N: CC([NH])=O + [CH2]C#CCC=O, 82.6
C-C: [CH2]NC(C)=O + [C]#CCC=O, 116.9
C-C: [C]#CCNC(C)=O + [CH2]C=O, 117.1
C-C: [CH2]C#CCNC(C)=O + formyl radical ([CH]=O), 71.2
C-H: [CH2]C(=O)NCC#CCC=O + hydrogen atom ([H]), 98.8
N-H: CC(=O)[N]CC#CCC=O + hydrogen atom ([H]), 108.4
C-H: CC(=O)N[CH]C#CCC=O + hydrogen atom ([H]), 82.3
C-H: CC(=O)NCC#C[CH]C=O + hydrogen atom ([H]), 83.3
C-H: CC(=O)NCC#CC[C]=O + hydrogen atom ([H]), 89.8

**CC(=O)NCC#CCCO**

C-C: methyl radical ([CH3]) + O=[C]NCC#CCCO, 89.6
C-N: acetyl radical (C[C]=O) + [NH]CC#CCCO, 97.9
C-N: CC([NH])=O + [CH2]C#CCCO, 84.0
C-C: [CH2]NC(C)=O + [C]#CCCO, 117.4
C-C: [C]#CCNC(C)=O + [CH2]CO, 128.1
C-C: [CH2]C#CCNC(C)=O + [CH2]O, 78.2
C-O: [CH2]CC#CCNC(C)=O + hydroxyl radical ([OH]), 97.6
C-H: [CH2]C(=O)NCC#CCCO + hydrogen atom ([H]), 98.6
N-H: CC(=O)[N]CC#CCCO + hydrogen atom ([H]), 108.0
C-H: CC(=O)N[CH]C#CCCO + hydrogen atom ([H]), 83.7
C-H: CC(=O)NCC#C[CH]CO + hydrogen atom ([H]), 90.5
C-H: CC(=O)NCC#CC[CH]O + hydrogen atom ([H]), 97.5
O-H: CC(=O)NCC#CCC[O] + hydrogen atom ([H]), 107.6

**CC(=O)NCC#CCN**

C-C: methyl radical ([CH3]) + NCC#CCN[C]=O, 88.5
C-N: acetyl radical (C[C]=O) + [NH]CC#CCN, 96.4
C-N: CC([NH])=O + [CH2]C#CCN, 82.2
C-C: [CH2]NC(C)=O + [C]#CCN, 115.7
C-C: [C]#CCNC(C)=O + [CH2]N, 117.2
C-N: [CH2]C#CCNC(C)=O + amino radical ([NH2]), 73.8
C-H: [CH2]C(=O)NCC#CCN + hydrogen atom ([H]), 98.6
N-H: CC(=O)[N]CC#CCN + hydrogen atom ([H]), 108.2
C-H: CC(=O)N[CH]C#CCN + hydrogen atom ([H]), 81.9
C-H: CC(=O)NCC#C[CH]N + hydrogen atom ([H]), 81.3
N-H: CC(=O)NCC#CC[NH] + hydrogen atom ([H]), 101.3

**CC(=O)NCC#CCN(C)C**

C-C: methyl radical ([CH3]) + CN(C)CC#CCN[C]=O, 88.4
C-N: acetyl radical (C[C]=O) + CN(C)CC#CC[NH], 96.3
C-N: CC([NH])=O + [CH2]C#CCN(C)C, 82.3
C-C: [CH2]NC(C)=O + [C]#CCN(C)C, 115.4
C-C: [C]#CCNC(C)=O + [CH2]N(C)C, 116.5
C-N: [CH2]C#CCNC(C)=O + C[N]C, 68.0
C-N: C[N]CC#CCNC(C)=O + methyl radical ([CH3]), 80.4
C-H: [CH2]C(=O)NCC#CCN(C)C + hydrogen atom ([H]), 98.5
N-H: CC(=O)[N]CC#CCN(C)C + hydrogen atom ([H]), 108.2
C-H: CC(=O)N[CH]C#CCN(C)C + hydrogen atom ([H]), 81.9
C-H: CC(=O)NCC#C[CH]N(C)C + hydrogen atom ([H]), 80.9
C-H: [CH2]N(C)CC#CCNC(C)=O + hydrogen atom ([H]), 93.0

**CC(=O)NCC#CCNC(C)=O**

C-C: methyl radical ([CH3]) + CC(=O)NCC#CCN[C]=O, 88.8
C-N: acetyl radical (C[C]=O) + CC(=O)NCC#CC[NH], 96.4
C-N: CC([NH])=O + [CH2]C#CCNC(C)=O, 82.4
C-C: [CH2]NC(C)=O + [C]#CCNC(C)=O, 116.8
C-H: [CH2]C(=O)NCC#CCNC(C)=O + hydrogen atom ([H]), 98.5
N-H: CC(=O)[N]CC#CCNC(C)=O + hydrogen atom ([H]), 108.2
C-H: CC(=O)N[CH]C#CCNC(C)=O + hydrogen atom ([H]), 82.0